Reaction enthalpies from bond strengths (calculated, gas phase, 298.15 K, bond dissociation enthalpies in kJ/mol, ±2 kJ/mol)

COC(=O)C1COOO1 + C -> COC + O=CC1COOO1; broken O-C in COC(=O)C1COOO1 419, C-H in C 438; formed O-C in COC 349, C-H in O=CC1COOO1 379; ΔH 857 - 728 = 129 kJ/mol